# Computed addition of hydrogen cyanide to the carbonyl group with C#N by substituent (isolated molecules, 298.15 K, machine-learned potential, ±3 kJ/mol)

substituent	molecule	product	reaction enthalpy (kJ/mol)
cyano	N#CCC(=O)CC(O)Cl	N#CCC(O)(C#N)CC(O)Cl	-45
H	CC(=O)CC(O)Cl	CC(O)(C#N)CC(O)Cl	-43
methoxymethyl	COCCC(=O)CC(O)Cl	COCCC(O)(C#N)CC(O)Cl	-42
4-nitrophenyl	O=C(Cc1ccc([N+](=O)[O-])cc1)CC(O)Cl	N#CC(O)(Cc1ccc([N+](=O)[O-])cc1)CC(O)Cl	-37
2-hydroxyethyl	O=C(CCCO)CC(O)Cl	N#CC(O)(CCCO)CC(O)Cl	-31